## Effects of one substituent (calculated, isolated molecules, 298.15 K, ±0.5 kcal/mol)

### Bond dissociation enthalpy

substituent: molecule; product; bond dissociation enthalpy (kcal/mol)
- allyl: C=CCNC(=O)N[SiH3]; C=CCNC(=O)[N][SiH3] + [H]; 110.1
- H: NC(=O)N[SiH3]; NC(=O)[N][SiH3] + [H]; 110.3
- methoxymethyl: COCNC(=O)N[SiH3]; COCNC(=O)[N][SiH3] + [H]; 110.6
- hydroxymethyl: O=C(N[SiH3])NCO; O=C([N][SiH3])NCO + [H]; 111.0
- cyanomethyl: N#CCNC(=O)N[SiH3]; N#CCNC(=O)[N][SiH3] + [H]; 111.1

substituent: molecule; product; bond dissociation enthalpy (kcal/mol)
- trimethylsilyl: CC(=O)ONC[Si](C)(C)C; CC([O])=O + C[Si](C)(C)C[NH]; 54.1
- dimethylphosphino: CC(=O)ONCP(C)C; CC([O])=O + CP(C)C[NH]; 54.6
- dihydroxyboryl: CC(=O)ONCB(O)O; CC([O])=O + [NH]CB(O)O; 56.4
- isopropyl: CC(=O)ONCC(C)C; CC([O])=O + CC(C)C[NH]; 56.6
- 2-thienyl: CC(=O)ONCc1cccs1; CC([O])=O + [NH]Cc1cccs1; 58.3

### Deprotonation enthalpy

substituent: molecule; product; deprotonation enthalpy (kcal/mol)
- cyano: CN(CC#N)C(=O)CC1CO1; CN(CC#N)C(=O)[CH-]C1CO1; 354.5
- 2-thienyl: CN(Cc1cccs1)C(=O)CC1CO1; CN(Cc1cccs1)C(=O)[CH-]C1CO1; 360.0
- 2-furyl: CN(Cc1ccco1)C(=O)CC1CO1; CN(Cc1ccco1)C(=O)[CH-]C1CO1; 361.3
- isopropyl: CC(C)CN(C)C(=O)CC1CO1; CC(C)CN(C)C(=O)[CH-]C1CO1; 363.9
- H: CN(C)C(=O)CC1CO1; CN(C)C(=O)[CH-]C1CO1; 364.9